House of single atoms of C, C16, calculated:

Start (Å):
C -2.63 0.03 -0.11
C -1.39 0.03 -0.02
C -0.16 -0.02 -0.06
C 1.00 0.02 -0.11
C 2.35 -0.03 -0.03
C 2.61 0.92 0.06
C 2.69 2.22 0.07
C 2.66 3.47 -0.04
C 1.94 4.34 -0.01
C 1.04 5.30 0.07
C 0.17 6.10 -0.04
C -0.75 5.43 -0.03
C -1.71 4.50 0.03
C -2.48 3.70 0.02
C -2.59 2.59 0.11
C -2.59 1.21 -0.03

Relaxed: C16
Energy released: 435 kcal/mol, ±2%

Relaxed positions (Å):
C -2.43 0.25 -0.09
C -1.44 -0.48 -0.09
C -0.13 -0.82 -0.07
C 1.08 -0.64 -0.04
C 2.25 0.05 -0.01
C 2.98 1.03 0.03
C 3.32 2.35 0.06
C 3.14 3.56 0.07
C 2.44 4.73 0.08
C 1.46 5.46 0.07
C 0.15 5.80 0.05
C -1.07 5.62 0.02
C -2.23 4.93 -0.01
C -2.96 3.94 -0.04
C -3.30 2.63 -0.07
C -3.12 1.42 -0.08

* * *

Spiral of single atoms of O, O29:

Start (Å):
O -0.26 0.71 0.07
O -1.17 -0.04 -0.06
O -0.99 -1.24 0.07
O 0.11 -1.80 0.05
O 1.31 -1.43 0.00
O 2.15 -0.69 0.05
O 2.33 0.45 -0.06
O 2.02 1.62 0.06
O 1.12 2.55 -0.00
O 0.06 2.92 -0.07
O -1.28 2.79 -0.08
O -2.15 2.21 0.05
O -3.00 1.34 -0.02
O -3.48 0.22 -0.09
O -3.56 -0.84 -0.08
O -2.99 -2.14 0.01
O -2.28 -3.10 0.02
O -1.35 -3.66 -0.00
O -0.09 -3.97 -0.07
O 1.05 -3.95 -0.01
O 2.26 -3.67 0.02
O 3.07 -3.02 -0.05
O 3.90 -2.05 -0.05
O 4.40 -0.96 0.09
O 4.57 0.23 -0.00
O 4.46 1.38 -0.02
O 4.07 2.47 -0.09
O 3.30 3.40 0.04
O 2.54 4.35 0.02

Relaxed: 3 O3 and 10 O2
Energy released: 2497 kcal/mol, ±2%

Heated to 2200 K, 1.5 ps at each temperature: 2 O3, 11 O2 and O